Reaction energies (computed, gas phase, 298.15 K, from a machine-learned potential, ±3 kJ/mol):

reaction	ΔH (kJ/mol)
NC(=O)C1C=CCCC1Cc1ccccc1 + C -> CC1CCC=CC1C(N)=O + Cc1ccccc1	16.1
NC(=O)C1C=CCCC1Cc1ccccc1 + O[N+](=O)[O-] -> NC(=O)C1C=CCCC1Cc1cccc([N+](=O)[O-])c1 + O	-129.7
CCC(C)(C)CCl + C -> CC + CCC(C)CCl	20.1
CCC(C)(C)CCl + ClCl -> CCC(C)(C)C(Cl)Cl + Cl	-111.4
CC(=O)OCC(CC=O)OC(F)(F)F + NO -> CC(=O)OCC(CC=NO)OC(F)(F)F + O	-59.2
CC(=O)OCC(CC=O)OC(F)(F)F + O -> CC(=O)OCC(CC(O)O)OC(F)(F)F	-34.6